A relaxed molecule, calculated positions (Å). Atoms in the order of the SMILES, hydrogens last

## CSc1cccc(/C=C/CF)c1

Bonds of each atom but hydrogen, with their lengths:
C1: S2 1.794, H13 1.087, H14 1.088, H15 1.088
S2: C1 1.794, C3 1.758
C3: S2 1.758, C4 1.391, C12 1.399
C4: C3 1.391, C5 1.396, H16 1.079
C5: C4 1.396, C6 1.383, H17 1.082
C6: C5 1.383, C7 1.402, H18 1.081
C7: C6 1.402, C8 1.468, C12 1.391
C8: C7 1.468, C9 1.336, H19 1.086
C9: C8 1.336, C10 1.486, H20 1.083
C10: C9 1.486, F11 1.394, H21 1.091, H22 1.089
F11: C10 1.394
C12: C3 1.399, C7 1.391, H23 1.084

Double bond: C8=C9
Aromatic bonds: C3:C4, C3:C12, C4:C5, C5:C6, C6:C7, C7:C12

Angles: C1–S2–C3 103°, S2–C3–C4 125°, S2–C3–C12 116°, C4–C3–C12 119°, C3–C4–C5 120°, C4–C5–C6 121°, C5–C6–C7 120°, C6–C7–C8 123°, C6–C7–C12 119°, C8–C7–C12 118°, C7–C8–C9 127°, C8–C9–C10 122°, C9–C10–F11 110°, C3–C12–C7 121°

{"atoms": ["C", "S", "C", "C", "C", "C", "C", "C", "C", "C", "F", "C", "H", "H", "H", "H", "H", "H", "H", "H", "H", "H", "H"],
 "positions": [[0.481, -4.54, 0.32], [-0.671, -3.352, -0.373], [0.065, -1.811, 0.045], [1.257, -1.67, 0.748], [1.743, -0.392, 1.028], [1.058, 0.738, 0.62], [-0.144, 0.61, -0.09], [-0.921, 1.764, -0.558], [-0.63, 3.054, -0.366], [-1.507, 4.15, -0.854], [-0.791, 4.989, -1.707], [-0.624, -0.666, -0.368], [1.458, -4.467, -0.15], [0.568, -4.422, 1.398], [0.056, -5.518, 0.105], [1.814, -2.533, 1.079], [2.671, -0.289, 1.574], [1.456, 1.717, 0.849], [-1.824, 1.52, -1.11], [0.261, 3.357, 0.17], [-1.865, 4.774, -0.034], [-2.359, 3.759, -1.409], [-1.552, -0.775, -0.917]]}